# Calculated conformers (gas phase, atoms numbered as in the SMILES, hydrogens last, from a machine-learned potential, ±0.4 kJ/mol)

## CO[C@@]1(/C=C\c2ncsn2)CC[C@@H](N(C)C)[C@H](C(F)(F)F)S1

conformer,shape,energy above the lowest (kJ/mol)
1,C1-O2-C3-C4 61°; O2-C3-C4-C5 32°; C4-C5-C6-N7 52°; C12-C13-N14-C15 51°; C13-C17-C18-F19 -44°; O2 on C3 axial; C4 on C3 equatorial; N14 on C13 equatorial; C18 on C17 equatorial,0.0
2,C1-O2-C3-C4 56°; O2-C3-C4-C5 35°; C4-C5-C6-N7 -136°; C12-C13-N14-C15 -78°; C13-C17-C18-F19 -163°; O2 on C3 axial; C4 on C3 equatorial; N14 on C13 equatorial; C18 on C17 equatorial,0.4
3,C1-O2-C3-C4 56°; O2-C3-C4-C5 35°; C4-C5-C6-N7 -139°; C12-C13-N14-C15 -148°; C13-C17-C18-F19 72°; O2 on C3 axial; C4 on C3 equatorial; N14 on C13 equatorial; C18 on C17 equatorial,9.2
4,C1-O2-C3-C4 58°; O2-C3-C4-C5 35°; C4-C5-C6-N7 49°; C12-C13-N14-C15 -74°; C13-C17-C18-F19 -50°,20.6
5,C1-O2-C3-C4 -72°; O2-C3-C4-C5 118°; C4-C5-C6-N7 -56°; C12-C13-N14-C15 51°; C13-C17-C18-F19 79°; O2 on C3 axial; C4 on C3 equatorial; N14 on C13 equatorial; C18 on C17 equatorial,21.3

## COC1(/C=C/c2noc(C)n2)CCC1

conformer,shape,energy above the lowest (kJ/mol)
1,C1-O2-C3-C4 -67°; O2-C3-C4-C5 137°; C4-C5-C6-N7 -179°,0.0
2,C1-O2-C3-C4 -62°; O2-C3-C4-C5 126°; C4-C5-C6-N7 179°,5.4
3,C1-O2-C3-C4 -67°; O2-C3-C4-C5 135°; C4-C5-C6-N7 -6°,7.5
4,C1-O2-C3-C4 77°; O2-C3-C4-C5 13°; C4-C5-C6-N7 4°,8.9

## COC1(/C=C\c2noc(C)n2)CCC1

conformer,shape,energy above the lowest (kJ/mol)
1,C1-O2-C3-C4 66°; O2-C3-C4-C5 -112°; C4-C5-C6-N7 37°,0.0
2,C1-O2-C3-C4 -68°; O2-C3-C4-C5 107°; C4-C5-C6-N7 167°,0.3
3,C1-O2-C3-C4 66°; O2-C3-C4-C5 38°; C4-C5-C6-N7 64°,3.0
4,C1-O2-C3-C4 -69°; O2-C3-C4-C5 -178°; C4-C5-C6-N7 -178°,3.1
5,C1-O2-C3-C4 162°; O2-C3-C4-C5 -56°; C4-C5-C6-N7 168°,4.9